A relaxed molecule, calculated positions (Å). Atoms in the order of the SMILES, hydrogens last

CS[C@@H]1COC(=O)[C@@H]1[S@](C)=O

Positions:
C1 -2.52 -0.37 1.58
S2 -2.03 -1.18 0.05
C3 -1.09 0.17 -0.68
C4 -0.67 -0.19 -2.11
O5 0.47 0.63 -2.38
C6 1.05 1.05 -1.24
O7 2.04 1.73 -1.21
C8 0.26 0.54 -0.05
S9 1.07 -0.94 0.67
C10 2.58 -0.13 1.20
O11 1.42 -1.81 -0.46
H12 -1.65 -0.18 2.21
H13 -3.18 -1.06 2.10
H14 -3.05 0.55 1.38
H15 -1.71 1.06 -0.70
H16 -1.43 0.04 -2.85
H17 -0.36 -1.24 -2.18
H18 0.20 1.29 0.73
H19 3.20 -0.92 1.62
H20 2.34 0.61 1.96
H21 3.07 0.34 0.35

Angles: C1–S2–C3 99°, S2–C3–C4 110°, S2–C3–C8 118°, C4–C3–C8 101°, C3–C4–O5 105°, C4–O5–C6 111°, O5–C6–O7 124°, O5–C6–C8 110°, O7–C6–C8 127°, C3–C8–C6 103°, C3–C8–S9 111°, C6–C8–S9 110°, C8–S9–C10 97°, C8–S9–O11 106°, C10–S9–O11 107°